**Computed reaction energies (gas phase, 298.15 K, ±0.02 eV)**

{"reaction": "CC(C)(CCl)[N+](=O)[O-] + 3 hydrogen, [H][H] ⇌ CC(C)(N)CCl + 2 water, O", "type": "reduction of the nitro group with hydrogen", "reaction_enthalpy_ev": -4.576, "gibbs_energy_of_reaction_ev": -4.428}